## Enthalpies of isomers, calculated (isolated molecules, 298.15 K)

### C14H14F3N5O2 (±0.015 eV)

isomer	enthalpy above the lowest of these (eV)
O=C(Nc1cnon1)[C@H]1CCCC[C@@H](C(F)(F)F)c2cncnc21	0.000
O=C(Nc1cnon1)[C@H]1CCCC[C@H](C(F)(F)F)c2cncnc21	0.110

### C12H9NO2 (±0.011 eV)

isomer	enthalpy above the lowest of these (eV)
C#C[C@H]1C(=O)NC(=O)[C@@H]1c1ccccc1	0.000
C#C[C@H]1C(=O)NC(=O)[C@H]1c1ccccc1	0.058

### C5H7NO5 (±0.009 eV)

isomer	enthalpy above the lowest of these (eV)
COC(=O)C/C(O)=C/[N+](=O)[O-]	0.000
COC(=O)C/C(O)=C\[N+](=O)[O-]	0.186

### C13H11FO (±0.011 eV)

isomer	enthalpy above the lowest of these (eV)
Fc1ccc(C/C=C/c2ccco2)cc1	0.000
Fc1ccc(C/C=C\c2ccco2)cc1	0.077

### C12H17NOS (±0.011 eV)

isomer	enthalpy above the lowest of these (eV)
CO/C(CC1CCC1)=N/Cc1cccs1	0.000
CO/C(CC1CCC1)=N\Cc1cccs1	0.219

### C6H10F2 (±0.016 eV)

isomer	enthalpy above the lowest of these (eV)
F[C@H]1CCCC[C@@H]1F	0.000
FC(F)C1CCCC1 (difluoromethylcyclopentane)	0.040
FC[C@H]1CC[C@@H](F)C1	0.269
CCC/C=C/C(F)F	0.674
FC(F)CCC1CC1	0.934

### C7H11ClO3 (±0.02 eV)

isomer	enthalpy above the lowest of these (eV)
CC(=O)C[C@H](CCl)OC(C)=O	0.000
CC(=O)[C@H](O)CC(=O)CCCl	0.478
O=C(/C=C/CCl)OCCCO	0.858
CC(=O)O[C@H](CCl)C[C@H]1CO1	1.280
O=C(C[C@H](O)CCl)C[C@H]1CO1	1.755

### C14H19N3O2S (±0.013 eV)

isomer	enthalpy above the lowest of these (eV)
O[C@H](c1cccnn1)[C@]12CO[C@H]3CC[C@H]3[C@H]1CSCN2	0.000
O[C@H](c1cccnn1)[C@]12CO[C@H]3CC[C@H]3[C@@H]1CSCN2	0.123
O[C@H](c1cccnn1)[C@]12CO[C@H]3CC[C@@H]3[C@H]1CSCN2	0.370
O[C@H](c1cccnn1)[C@]12CO[C@@H]3CC[C@H]3[C@@H]1CSCN2	0.585